A relaxed molecule: calculated positions (Å); atoms in the order of the SMILES, hydrogens last

**FC(F)CCC(Br)Br**

{"atoms": ["F", "C", "F", "C", "C", "C", "Br", "Br", "H", "H", "H", "H", "H", "H"],
 "positions": [[1.472, 1.836, 0.968], [1.309, 0.539, 1.347], [0.493, 0.55, 2.436], [0.691, -0.261, 0.233], [-0.661, 0.296, -0.18], [-1.339, -0.462, -1.3], [-1.735, -2.294, -0.798], [-0.3, -0.417, -2.937], [2.28, 0.162, 1.664], [1.384, -0.252, -0.609], [0.594, -1.292, 0.575], [-1.341, 0.291, 0.673], [-0.55, 1.329, -0.511], [-2.295, -0.026, -1.559]]}